# Bond strengths of CC(=O)OCC(O)(C#N)[N+](=O)[O-], calculated (gas phase, 298.15 K, ±0.02 eV)

| bond | radicals formed | bond dissociation enthalpy (eV) |
| --- | --- | --- |
| C-C | [CH3] (methyl radical) + N#CC(O)(CO[C]=O)[N+](=O)[O-] | 4.250 |
| C-O | C[C]=O (acetyl radical) + N#CC(O)(C[O])[N+](=O)[O-] | 4.401 |
| C-O | CC([O])=O + [CH2]C(O)(C#N)[N+](=O)[O-] | 3.877 |
| C-C | [CH2]OC(C)=O + N#C[C](O)[N+](=O)[O-] | 3.256 |
| C-O | CC(=O)OC[C](C#N)[N+](=O)[O-] + [OH] (hydroxyl radical) | 3.892 |
| C-C | CC(=O)OC[C](O)[N+](=O)[O-] + [C]#N | 4.380 |
| C-H | [CH2]C(=O)OCC(O)(C#N)[N+](=O)[O-] + [H] (hydrogen atom) | 4.287 |
| C-H | CC(=O)O[CH]C(O)(C#N)[N+](=O)[O-] + [H] (hydrogen atom) | 4.360 |
| O-H | CC(=O)OCC([O])(C#N)[N+](=O)[O-] + [H] (hydrogen atom) | 4.908 |
| C-N | CC(=O)OC[C](O)C#N + O=[N+][O-] | 1.774 |